Computed isomers (isolated molecules, 298.15 K, from a machine-learned potential, ±0.3 kcal/mol):

C16H30N4O3:

isomer	relative enthalpy (kcal/mol)
C=C[C@]1(OCN(N)[C@@H]2OC[C@H](C)C[C@H]2C(N)=O)CCC[C@@H]1NC	1.9
C=C[C@]1(OCN(N)[C@H]2OC[C@@H](C)C[C@H]2C(N)=O)CCC[C@H]1NC	1.0
C=C[C@]1(OCN(N)[C@H]2OC[C@H](C)C[C@@H]2C(N)=O)CCC[C@H]1NC	0.0

C15H27NO3S:

isomer	relative enthalpy (kcal/mol)
CC(=O)N(C)[C@H]1CCC[C@]2(C)C[C@@H](CO)COCS[C@@H]12	4.8
CC(=O)N(C)[C@H]1CCC[C@]2(C)C[C@H](CO)COCS[C@@H]12	3.7
CC(=O)N(C)[C@H]1CCC[C@]2(C)C[C@H](CO)COCS[C@H]12	2.1
CC(=O)N(C)[C@H]1CCC[C@]2(C)C[C@@H](CO)COCS[C@H]12	0.0